Bond strengths of CS(=O)(=O)CS(C)(=O)=O (calculated, isolated molecules, 298.15 K, ±2 kJ/mol)

bond	radicals formed	bond dissociation enthalpy (kJ/mol)
C-S	C[S](=O)=O + [CH2]S(C)(=O)=O	299.5
C-S	methyl radical ([CH3]) + CS(=O)(=O)C[S](=O)=O	316.2
C-H	CS(=O)(=O)[CH]S(C)(=O)=O + hydrogen atom ([H])	435.6
C-H	[CH2]S(=O)(=O)CS(C)(=O)=O + hydrogen atom ([H])	438.6